## Bonds broken and formed, calculated (gas phase, 298.15 K, bond dissociation enthalpies in kJ/mol, ±2 kJ/mol)

CC(C)CC#CCC(=O)O + hydrogen peroxide, OO → methanol, CO + CC(O)CC#CCC(=O)O; broken C-C in CC(C)CC#CCC(=O)O 376.5, O-O in hydrogen peroxide, OO 209.5; formed C-O in methanol, CO 384.1, C-O in CC(O)CC#CCC(=O)O 415.3; ΔH 586.0 - 799.4 = -213.4 kJ/mol